Computed reaction enthalpies from bond strengths (gas phase, 298.15 K, bond dissociation enthalpies in kcal/mol, ±0.5 kcal/mol)

CNC(=O)COO + C -> CCNC(=O)COO + [H][H]
Broken: C-H in CNC(=O)COO 93.6, C-H in C 104.7
Formed: C-C in CCNC(=O)COO 83.3, H-H in [H][H] 104.1
ΔH = 198.3 - 187.4 = 10.9 kcal/mol